# Enthalpies of homolysis (calculated, gas phase, 298.15 K, ±0.02 eV)

## O=C(NCBr)c1cccc(CO)c1

| bond | radicals formed | enthalpy of homolysis (eV) |
| --- | --- | --- |
| C-H | O=C(NCBr)c1cc[c]c(CO)c1 + hydrogen atom ([H]) | 4.900 |
| C-H | O=C(NCBr)c1c[c]cc(CO)c1 + hydrogen atom ([H]) | 4.899 |
| C-H | O=C(NCBr)c1[c]c(CO)ccc1 + hydrogen atom ([H]) | 4.826 |
| C-H | O=C(NCBr)c1[c]ccc(CO)c1 + hydrogen atom ([H]) | 4.809 |
| N-H | O=C([N]CBr)c1cccc(CO)c1 + hydrogen atom ([H]) | 4.640 |
| O-H | [O]Cc1cccc(C(=O)NCBr)c1 + hydrogen atom ([H]) | 4.555 |
| C-C | O=[C]NCBr + OCc1c[c]ccc1 | 4.448 |
| C-C | O=C(NCBr)c1c[c]ccc1 + [CH2]O | 4.319 |
| C-N | O=[C]c1cccc(CO)c1 + [NH]CBr | 4.162 |
| C-H | O=C(N[CH]Br)c1cccc(CO)c1 + hydrogen atom ([H]) | 4.137 |
| C-N | [NH]C(=O)c1cccc(CO)c1 + [CH2]Br | 4.091 |
| C-H | O=C(NCBr)c1cccc([CH]O)c1 + hydrogen atom ([H]) | 3.595 |
| C-O | [CH2]c1cccc(C(=O)NCBr)c1 + hydroxyl radical ([OH]) | 3.529 |
| C-Br | [CH2]NC(=O)c1cccc(CO)c1 + bromine atom ([Br]) | 2.768 |

## O=CCC(O)(O)c1ccc(F)cc1

| bond | radicals formed | enthalpy of homolysis (eV) |
| --- | --- | --- |
| C-F | O=CCC(O)(O)c1cc[c]cc1 + fluorine atom ([F]) | 5.495 |
| C-H | O=CCC(O)(O)c1c[c]c(F)cc1 + hydrogen atom ([H]) | 4.992 |
| C-H | O=CCC(O)(O)c1[c]cc(F)cc1 + hydrogen atom ([H]) | 4.919 |
| O-H | [O]C(O)(CC=O)c1ccc(F)cc1 + hydrogen atom ([H]) | 4.721 |
| C-C | O=CC[C](O)O + Fc1cc[c]cc1 | 4.327 |
| C-H | O=C[CH]C(O)(O)c1ccc(F)cc1 + hydrogen atom ([H]) | 4.112 |
| C-H | O=[C]CC(O)(O)c1ccc(F)cc1 + hydrogen atom ([H]) | 3.899 |
| C-O | O=CC[C](O)c1ccc(F)cc1 + hydroxyl radical ([OH]) | 3.862 |
| C-C | formyl radical ([CH]=O) + [CH2]C(O)(O)c1ccc(F)cc1 | 3.730 |
| C-C | [CH2]C=O + O[C](O)c1ccc(F)cc1 | 3.214 |

## CC(CC=O)S(C)=O

| bond | radicals formed | enthalpy of homolysis (eV) |
| --- | --- | --- |
| C-H | [CH2]S(=O)C(C)CC=O + hydrogen atom ([H]) | 4.374 |
| C-H | [CH2]C(CC=O)S(C)=O + hydrogen atom ([H]) | 4.338 |
| C-H | C[C](CC=O)S(C)=O + hydrogen atom ([H]) | 4.108 |
| C-H | CC(C[C]=O)S(C)=O + hydrogen atom ([H]) | 3.895 |
| C-H | CC([CH]C=O)S(C)=O + hydrogen atom ([H]) | 3.891 |
| C-C | methyl radical ([CH3]) + CS(=O)[CH]CC=O | 3.816 |
| C-C | [CH2]C(C)S(C)=O + formyl radical ([CH]=O) | 3.587 |
| C-C | C[CH]S(C)=O + [CH2]C=O | 3.508 |
| C-S | CC(CC=O)[S]=O + methyl radical ([CH3]) | 2.350 |
| C-S | C[CH]CC=O + C[S]=O | 2.313 |

## C=CCC1COC(=O)C1P(C)C

| bond | radicals formed | enthalpy of homolysis (eV) |
| --- | --- | --- |
| C-H | [CH]=CCC1COC(=O)C1P(C)C + hydrogen atom ([H]) | 4.833 |
| C-H | C=[C]CC1COC(=O)C1P(C)C + hydrogen atom ([H]) | 4.684 |
| C-C | vinyl radical ([CH]=C) + [CH2]C1COC(=O)C1P(C)C | 4.414 |
| C-H | [CH2]P(C)C1C(=O)OCC1CC=C + hydrogen atom ([H]) | 4.255 |
| C-H | C=CCC1[CH]OC(=O)C1P(C)C + hydrogen atom ([H]) | 4.226 |
| C-H | C=CC[C]1COC(=O)C1P(C)C + hydrogen atom ([H]) | 4.142 |
| C-H | C=CCC1COC(=O)[C]1P(C)C + hydrogen atom ([H]) | 3.852 |
| C-H | C=C[CH]C1COC(=O)C1P(C)C + hydrogen atom ([H]) | 3.736 |
| C-P | C=CCC1COC(=O)C1[P]C + methyl radical ([CH3]) | 3.214 |
| C-C | allyl radical ([CH2]C=C) + CP(C)C1[CH]COC1=O | 3.150 |
| C-P | C=CCC1[CH]C(=O)OC1 + C[P]C | 3.025 |

## CCC[N+](=O)[O-]

| bond | radicals formed | enthalpy of homolysis (eV) |
| --- | --- | --- |
| C-H | [CH2]CC[N+](=O)[O-] + hydrogen atom ([H]) | 4.428 |
| C-H | C[CH]C[N+](=O)[O-] + hydrogen atom ([H]) | 4.302 |
| C-H | CC[CH][N+](=O)[O-] + hydrogen atom ([H]) | 4.196 |
| C-C | methyl radical ([CH3]) + [CH2]C[N+](=O)[O-] | 3.964 |
| C-C | ethyl radical ([CH2]C) + [CH2][N+](=O)[O-] | 3.929 |
| C-N | [CH2]CC + O=[N+][O-] | 2.708 |

## COCC(=O)F

| bond | radicals formed | enthalpy of homolysis (eV) |
| --- | --- | --- |
| C-F | COC[C]=O + fluorine atom ([F]) | 5.220 |
| C-H | [CH2]OCC(=O)F + hydrogen atom ([H]) | 4.254 |
| C-C | [CH2]OC + O=[C]F | 3.925 |
| C-H | CO[CH]C(=O)F + hydrogen atom ([H]) | 3.762 |
| C-O | methyl radical ([CH3]) + [O]CC(=O)F | 3.731 |
| C-O | methoxy radical (C[O]) + [CH2]C(=O)F | 3.426 |

## C=Cc1cnc(C(CN(C)C)=Nc2ccccc2)[nH]1

| bond | radicals formed | enthalpy of homolysis (eV) |
| --- | --- | --- |
| C-C | vinyl radical ([CH]=C) + CN(C)CC(=Nc1ccccc1)c1nc[c][nH]1 | 5.445 |
| C-H | C=Cc1[c]nc(C(CN(C)C)=Nc2ccccc2)[nH]1 + hydrogen atom ([H]) | 5.087 |
| C-H | C=Cc1cnc(C(CN(C)C)=Nc2cc[c]cc2)[nH]1 + hydrogen atom ([H]) | 4.899 |
| C-H | [CH]=Cc1cnc(C(CN(C)C)=Nc2ccccc2)[nH]1 + hydrogen atom ([H]) | 4.886 |
| C-H | C=Cc1cnc(C(CN(C)C)=Nc2[c]cccc2)[nH]1 + hydrogen atom ([H]) | 4.883 |
| C-C | C=Cc1cn[c][nH]1 + CN(C)C[C]=Nc1ccccc1 | 4.878 |
| C-H | C=Cc1cnc(C(CN(C)C)=Nc2c[c]ccc2)[nH]1 + hydrogen atom ([H]) | 4.861 |
| C-H | C=[C]c1cnc(C(CN(C)C)=Nc2ccccc2)[nH]1 + hydrogen atom ([H]) | 4.494 |
| N-H | C=CC1=CN=C(C(CN(C)C)=Nc2ccccc2)[N]1 + hydrogen atom ([H]) | 4.113 |
| C-N | C=Cc1cnc(C(=[N])CN(C)C)[nH]1 + phenyl radical ([c]1ccccc1) | 4.058 |
| C-H | [CH2]N(C)CC(=Nc1ccccc1)c1ncc(C=C)[nH]1 + hydrogen atom ([H]) | 4.043 |
| C-C | C=Cc1cnc([C]=Nc2ccccc2)[nH]1 + [CH2]N(C)C | 3.615 |
| C-H | C=Cc1cnc(C([CH]N(C)C)=Nc2ccccc2)[nH]1 + hydrogen atom ([H]) | 3.409 |
| C-N | C=Cc1cnc(C(C[N]C)=Nc2ccccc2)[nH]1 + methyl radical ([CH3]) | 3.380 |
| C-N | [CH2]C(=Nc1ccccc1)c1ncc(C=C)[nH]1 + C[N]C | 2.920 |

## COCC(=O)C(=O)CCC(=O)O

| bond | radicals formed | enthalpy of homolysis (eV) |
| --- | --- | --- |
| O-H | COCC(=O)C(=O)CCC([O])=O + hydrogen atom ([H]) | 4.798 |
| C-O | COCC(=O)C(=O)CC[C]=O + hydroxyl radical ([OH]) | 4.782 |
| C-H | [CH2]OCC(=O)C(=O)CCC(=O)O + hydrogen atom ([H]) | 4.210 |
| C-H | COCC(=O)C(=O)C[CH]C(=O)O + hydrogen atom ([H]) | 4.092 |
| C-C | [CH2]CC(=O)C(=O)COC + O=[C]O | 4.078 |
| C-H | COCC(=O)C(=O)[CH]CC(=O)O + hydrogen atom ([H]) | 4.005 |
| C-O | methyl radical ([CH3]) + [O]CC(=O)C(=O)CCC(=O)O | 3.688 |
| C-C | COCC(=O)[C]=O + [CH2]CC(=O)O | 3.615 |
| C-C | [CH2]C(=O)C(=O)COC + [CH2]C(=O)O | 3.474 |
| C-H | CO[CH]C(=O)C(=O)CCC(=O)O + hydrogen atom ([H]) | 3.472 |
| C-C | [CH2]OC + O=[C]C(=O)CCC(=O)O | 3.461 |
| C-O | methoxy radical (C[O]) + [CH2]C(=O)C(=O)CCC(=O)O | 3.268 |
| C-C | COC[C]=O + O=[C]CCC(=O)O | 3.181 |